Conformers (computed, isolated molecules, atoms numbered as in the SMILES, hydrogens last, ±0.1 kcal/mol)

**OB(O)Nc1nc(OCC/C=C/F)no1**

| conformer | shape | relative energy (kcal/mol) |
| --- | --- | --- |
| 1 | H16-O1-B2-O3 -180°; O1-B2-O3-H17 0°; O1-B2-N4-C5 0°; B2-N4-C5-N6 0°; N6-C7-O8-C9 180°; hydrogen bond O1-H···N6 1.97 Å | 0.00 |
| 2 | H16-O1-B2-O3 0°; O1-B2-O3-H17 180°; O1-B2-N4-C5 180°; B2-N4-C5-N6 1°; N6-C7-O8-C9 -179°; hydrogen bond O3-H···N6 1.97 Å | 0.26 |
| 3 | H16-O1-B2-O3 0°; O1-B2-O3-H17 -180°; O1-B2-N4-C5 180°; B2-N4-C5-N6 1°; N6-C7-O8-C9 -180°; hydrogen bond O3-H···N6 1.97 Å | 0.33 |
| 4 | H16-O1-B2-O3 0°; O1-B2-O3-H17 -180°; O1-B2-N4-C5 180°; B2-N4-C5-N6 0°; N6-C7-O8-C9 -180°; hydrogen bond O3-H···N6 1.96 Å | 0.50 |
| 5 | H16-O1-B2-O3 0°; O1-B2-O3-H17 -1°; O1-B2-N4-C5 0°; B2-N4-C5-N6 179°; N6-C7-O8-C9 180° | 9.95 |

**OB(O)Nc1nc(OCC/C=C\F)no1**

| conformer | shape | relative energy (kcal/mol) |
| --- | --- | --- |
| 1 | H16-O1-B2-O3 -180°; O1-B2-O3-H17 0°; O1-B2-N4-C5 1°; B2-N4-C5-N6 -1°; N6-C7-O8-C9 180°; hydrogen bond O1-H···N6 1.96 Å | 0.00 |
| 2 | H16-O1-B2-O3 0°; O1-B2-O3-H17 -180°; O1-B2-N4-C5 180°; B2-N4-C5-N6 0°; N6-C7-O8-C9 -179°; hydrogen bond O3-H···N6 1.96 Å | 0.50 |
| 3 | H16-O1-B2-O3 -180°; O1-B2-O3-H17 0°; O1-B2-N4-C5 0°; B2-N4-C5-N6 1°; N6-C7-O8-C9 -179°; hydrogen bond O1-H···N6 1.96 Å | 0.51 |
| 4 | H16-O1-B2-O3 180°; O1-B2-O3-H17 0°; O1-B2-N4-C5 0°; B2-N4-C5-N6 0°; N6-C7-O8-C9 -180°; hydrogen bond O1-H···N6 1.97 Å | 0.58 |
| 5 | H16-O1-B2-O3 0°; O1-B2-O3-H17 -180°; O1-B2-N4-C5 -179°; B2-N4-C5-N6 178°; N6-C7-O8-C9 -180° | 3.38 |

**CN(C)CC[C@@H](Cl)Oc1ccccc1**

| conformer | shape | relative energy (kcal/mol) |
| --- | --- | --- |
| 1 | C1-N2-C4-C5 166°; N2-C4-C5-C6 -57°; C4-C5-C6-Cl7 175°; C5-C6-O8-C9 160°; C6-O8-C9-C10 -169° | 0.00 |
| 2 | C1-N2-C4-C5 71°; N2-C4-C5-C6 178°; C4-C5-C6-Cl7 175°; C5-C6-O8-C9 162°; C6-O8-C9-C10 8° | 1.69 |
| 3 | C1-N2-C4-C5 -170°; N2-C4-C5-C6 165°; C4-C5-C6-Cl7 63°; C5-C6-O8-C9 163°; C6-O8-C9-C10 -173° | 1.97 |
| 4 | C1-N2-C4-C5 169°; N2-C4-C5-C6 -170°; C4-C5-C6-Cl7 -65°; C5-C6-O8-C9 161°; C6-O8-C9-C10 -171° | 1.97 |
| 5 | C1-N2-C4-C5 80°; N2-C4-C5-C6 66°; C4-C5-C6-Cl7 77°; C5-C6-O8-C9 83°; C6-O8-C9-C10 -180° | 2.88 |